Computed conformers of NS(=O)(=O)c1cccc(C(=O)Nc2ccc3ccccc3c2)c1 (isolated molecules, atoms numbered as in the SMILES, hydrogens last, machine-learned potential, ±0.1 kcal/mol)

conformer,shape,energy above the lowest (kcal/mol)
1,H24-N1-S2-O3 -135°; N1-S2-C5-C6 82°; C8-C9-C10-O11 -24°; C9-C10-N12-C13 179°; C10-N12-C13-C14 179°,0.00
2,H24-N1-S2-O3 -129°; N1-S2-C5-C6 91°; C8-C9-C10-O11 -26°; C9-C10-N12-C13 -180°; C10-N12-C13-C14 -20°,0.68
3,H24-N1-S2-O3 -5°; N1-S2-C5-C6 94°; C8-C9-C10-O11 -149°; C9-C10-N12-C13 179°; C10-N12-C13-C14 -173°,0.99
4,H24-N1-S2-O3 -1°; N1-S2-C5-C6 99°; C8-C9-C10-O11 155°; C9-C10-N12-C13 -180°; C10-N12-C13-C14 175°,1.21